# Bond dissociation enthalpies of Fc1ncccc1Cc1ccccc1, calculated (gas phase, 298.15 K, ±0.6 kcal/mol)

| bond | radicals formed | bond dissociation enthalpy (kcal/mol) |
| --- | --- | --- |
| C-H | Fc1ncccc1[CH]c1ccccc1 + hydrogen atom ([H]) | 83.0 |
| C-C | [CH2]c1cccnc1F + phenyl radical ([c]1ccccc1) | 90.5 |
| C-C | Fc1[c]cccn1 + benzyl radical ([CH2]c1ccccc1) | 93.1 |
| C-H | Fc1n[c]ccc1Cc1ccccc1 + hydrogen atom ([H]) | 109.0 |
| C-H | Fc1ncccc1Cc1[c]cccc1 + hydrogen atom ([H]) | 112.4 |
| C-H | Fc1ncccc1Cc1c[c]ccc1 + hydrogen atom ([H]) | 112.6 |
| C-H | Fc1ncc[c]c1Cc1ccccc1 + hydrogen atom ([H]) | 112.7 |
| C-H | Fc1ncccc1Cc1cc[c]cc1 + hydrogen atom ([H]) | 113.0 |
| C-H | Fc1nc[c]cc1Cc1ccccc1 + hydrogen atom ([H]) | 114.4 |
| C-F | fluorine atom ([F]) + [c]1ncccc1Cc1ccccc1 | 125.8 |